Deprotonation enthalpies, calculated (gas phase, 298.15 K, from a machine-learned potential, ±0.5 kcal/mol)

OCc1cocc1O:

ion formed: atom; deprotonation enthalpy (kcal/mol)
[O-]c1cocc1CO: O; 343.7

NC(=O)c1ccc2ccc(Cl)nc2c1:

[NH-]C(=O)c1ccc2ccc(Cl)nc2c1: N; 347.9

C#CCCC(N)(C#N)[Si](C)(C)C:

C#CCCC([NH-])(C#N)[Si](C)(C)C: N; 369.2
[C-]#CCCC(N)(C#N)[Si](C)(C)C: C; 369.3